Tautomers, calculated (isolated molecules, 298.15 K, from a machine-learned potential, ±0.7 kcal/mol)

tautomer A                    tautomer B                 ΔH (A to B) (kcal/mol)  ΔG (A to B) (kcal/mol)
CC(=O)OC=NOC(=O)C=C1C=CNC=C1  CC(=O)OC=NOC(=O)Cc1ccncc1  -11.8                   -11.5
CC(=O)OC=NOC(O)=Cc1ccncc1     CC(=O)OC=NOC(=O)Cc1ccncc1  -15.8                   -15.8
C=C(O)OC=NOC(O)=Cc1ccncc1     CC(=O)OC=NOC(=O)Cc1ccncc1  -41.7                   -42.1
C=C(O)OC=NOC(=O)C=C1C=CNC=C1  CC(=O)OC=NOC(=O)Cc1ccncc1  -33.2                   -34.3
C=C(O)ON=COC(C)=O             CC(=O)OC=NOC(C)=O          -22.3                   -22.3
C=C(O)OC=NOC(C)=O             CC(=O)OC=NOC(C)=O          -23.0                   -24.0
C=C(O)OC=NOC(=C)O             CC(=O)OC=NOC(C)=O          -48.1                   -48.6